Reaction energies (calculated, gas phase, 298.15 K, ±2 to 4 kJ/mol):

reaction	type	reaction enthalpy (kJ/mol)
Nc1ccc(-c2cc(-c3cccs3)no2)cc1 + nitric acid, O[N+](=O)[O-] = Nc1ccc(-c2cc(-c3cc([N+](=O)[O-])cs3)no2)cc1 + water, O	nitration of the aromatic ring with nitric acid	-121.8
Nc1ccc(-c2cc(-c3cccs3)no2)cc1 + nitric acid, O[N+](=O)[O-] = Nc1ccc(-c2onc(-c3cccs3)c2[N+](=O)[O-])cc1 + water, O	nitration of the aromatic ring with nitric acid	-86.6
Nc1ccc(-c2cc(-c3cccs3)no2)cc1 + chlorine, ClCl = Nc1ccc(-c2cc(-c3cccs3)no2)c(Cl)c1 + hydrogen chloride, Cl	chlorination of the aromatic ring	-115.0
Nc1ccc(-c2cc(-c3cccs3)no2)cc1 + chlorine, ClCl = Nc1ccc(-c2cc(-c3ccc(Cl)s3)no2)cc1 + hydrogen chloride, Cl	chlorination of the aromatic ring	-106.4
Nc1ccc(-c2cc(N)on2)cc1 + nitric acid, O[N+](=O)[O-] = Nc1ccc(-c2cc(N)on2)c([N+](=O)[O-])c1 + water, O	nitration of the aromatic ring with nitric acid	-108.0
Nc1ccc(-c2cc(N)on2)cc1 + chlorine, ClCl = Nc1ccc(-c2cc(N)on2)c(Cl)c1 + hydrogen chloride, Cl	chlorination of the aromatic ring	-115.4
Nc1ccc(-c2cc(N)on2)cc1 + nitric acid, O[N+](=O)[O-] = Nc1ccc(-c2noc(N)c2[N+](=O)[O-])cc1 + water, O	nitration of the aromatic ring with nitric acid	-126.5
Nc1ccc(-c2cc(N)on2)cc1 + chlorine, ClCl = Nc1ccc(-c2noc(N)c2Cl)cc1 + hydrogen chloride, Cl	chlorination of the aromatic ring	-106.4
Nc1ccc(-c2cc([N+](=O)[O-])no2)cc1 + 3 hydrogen, [H][H] = Nc1ccc(-c2cc(N)no2)cc1 + 2 water, O	reduction of the nitro group with hydrogen	-496.8
Nc1ccc(-c2cc([N+](=O)[O-])no2)cc1 + nitric acid, O[N+](=O)[O-] = Nc1ccc(-c2cc([N+](=O)[O-])no2)cc1[N+](=O)[O-] + water, O	nitration of the aromatic ring with nitric acid	-127.7
Nc1ccc(-c2cc([N+](=O)[O-])no2)cc1 + chlorine, ClCl = Nc1ccc(-c2cc([N+](=O)[O-])no2)cc1Cl + hydrogen chloride, Cl	chlorination of the aromatic ring	-123.9
Nc1ccc(-c2cc([N+](=O)[O-])no2)cc1 + chlorine, ClCl = Nc1ccc(-c2onc([N+](=O)[O-])c2Cl)cc1 + hydrogen chloride, Cl	chlorination of the aromatic ring	-87.4
Nc1ccc(-c2cc([N+](=O)[O-])no2)cc1 + nitric acid, O[N+](=O)[O-] = Nc1ccc(-c2onc([N+](=O)[O-])c2[N+](=O)[O-])cc1 + water, O	nitration of the aromatic ring with nitric acid	-68.6
Nc1ccc(-c2cc([SiH3])no2)cc1 + chlorine, ClCl = Nc1ccc(-c2cc([SiH3])no2)cc1Cl + hydrogen chloride, Cl	chlorination of the aromatic ring	-125.8
Nc1ccc(-c2cc([SiH3])no2)cc1 + nitric acid, O[N+](=O)[O-] = Nc1ccc(-c2cc([SiH3])no2)c([N+](=O)[O-])c1 + water, O	nitration of the aromatic ring with nitric acid	-102.5
Nc1ccc(-c2cc([SiH3])no2)cc1 + nitric acid, O[N+](=O)[O-] = Nc1ccc(-c2cc([SiH3])no2)cc1[N+](=O)[O-] + water, O	nitration of the aromatic ring with nitric acid	-133.3
Nc1ccc(-c2cc([SiH3])no2)cc1 + chlorine, ClCl = Nc1ccc(-c2cc([SiH3])no2)c(Cl)c1 + hydrogen chloride, Cl	chlorination of the aromatic ring	-115.8
Nc1ccc(-c2ccon2)cc1 + chlorine, ClCl = Nc1ccc(-c2ccon2)cc1Cl + hydrogen chloride, Cl	chlorination of the aromatic ring	-126.8
Nc1ccc(-c2ccon2)cc1 + chlorine, ClCl = Nc1ccc(-c2cc(Cl)on2)cc1 + hydrogen chloride, Cl	chlorination of the aromatic ring	-110.0
Nc1ccc(-c2ccon2)cc1 + nitric acid, O[N+](=O)[O-] = Nc1ccc(-c2cc([N+](=O)[O-])on2)cc1 + water, O	nitration of the aromatic ring with nitric acid	-90.9
Nc1ccc(-c2ccon2)cc1 + nitric acid, O[N+](=O)[O-] = Nc1ccc(-c2nocc2[N+](=O)[O-])cc1 + water, O	nitration of the aromatic ring with nitric acid	-92.2
Nc1ccno1 + nitric acid, O[N+](=O)[O-] = Nc1cc([N+](=O)[O-])no1 + water, O	nitration of the aromatic ring with nitric acid	-95.0
Nc1ccno1 + nitric acid, O[N+](=O)[O-] = Nc1oncc1[N+](=O)[O-] + water, O	nitration of the aromatic ring with nitric acid	-132.3
Nc1ccno1 + chlorine, ClCl = Nc1oncc1Cl + hydrogen chloride, Cl	chlorination of the aromatic ring	-105.9
Nc1ccno1 + chlorine, ClCl = Nc1cc(Cl)no1 + hydrogen chloride, Cl	chlorination of the aromatic ring	-112.6
Nc1ccon1 + nitric acid, O[N+](=O)[O-] = Nc1cc([N+](=O)[O-])on1 + water, O	nitration of the aromatic ring with nitric acid	-90.5
Nc1ccon1 + nitric acid, O[N+](=O)[O-] = Nc1nocc1[N+](=O)[O-] + water, O	nitration of the aromatic ring with nitric acid	-113.4
Nc1ccon1 + chlorine, ClCl = Nc1nocc1Cl + hydrogen chloride, Cl	chlorination of the aromatic ring	-105.8
Nc1ccon1 + chlorine, ClCl = Nc1cc(Cl)on1 + hydrogen chloride, Cl	chlorination of the aromatic ring	-110.6
O=C(O)Cc1cc(-c2ccco2)no1 + chlorine, ClCl = O=C(O)Cc1cc(-c2occc2Cl)no1 + hydrogen chloride, Cl	chlorination of the aromatic ring	-107.3
O=C(O)Cc1cc(-c2ccco2)no1 = Cc1cc(-c2ccco2)no1 + carbon dioxide, O=C=O	loss of carbon dioxide	-44.2
O=C(O)Cc1cc(-c2ccco2)no1 + chlorine, ClCl = O=C(O)C(Cl)c1cc(-c2ccco2)no1 + hydrogen chloride, Cl	chlorination of a saturated carbon	-92.1
O=C(O)Cc1cc(-c2ccco2)no1 + methylamine, CN = CNC(=O)Cc1cc(-c2ccco2)no1 + water, O	condensation of the acid with methylamine	-38.5
O=C(O)Cc1cc(-c2ccco2)no1 + methane, C = acetic acid, CC(=O)O + Cc1cc(-c2ccco2)no1	exchange of groups with methane	-6.1
O=C(O)Cc1cc(-c2ccco2)no1 + nitric acid, O[N+](=O)[O-] = O=C(O)Cc1cc(-c2occc2[N+](=O)[O-])no1 + water, O	nitration of the aromatic ring with nitric acid	-100.6
O=C(O)Cc1cc(-c2ccco2)no1 + methane, C = CCc1cc(-c2ccco2)no1 + formic acid, O=CO	exchange of groups with methane	26.3
O=C(O)Cc1cc(-c2ccco2)no1 + chlorine, ClCl = O=C(O)Cc1onc(-c2ccco2)c1Cl + hydrogen chloride, Cl	chlorination of the aromatic ring	-101.2
O=C(O)Cc1cc(C2CO2)on1 + chlorine, ClCl = O=C(O)Cc1cc(C2OC2Cl)on1 + hydrogen chloride, Cl	chlorination of a saturated carbon	-124.5
O=C(O)Cc1cc(C2CO2)on1 + water, O = O=C(O)Cc1cc(C(O)CO)on1	opening of the epoxide with water	-95.8
O=C(O)Cc1cc(C2CO2)on1 + chlorine, ClCl = O=C(O)C(Cl)c1cc(C2CO2)on1 + hydrogen chloride, Cl	chlorination of a saturated carbon	-95.8
O=C(O)Cc1cc(C2CO2)on1 + nitric acid, O[N+](=O)[O-] = O=C(O)Cc1noc(C2CO2)c1[N+](=O)[O-] + water, O	nitration of the aromatic ring with nitric acid	-105.5
O=C(O)Cc1cc(C2CO2)on1 + methylamine, CN = CNC(=O)Cc1cc(C2CO2)on1 + water, O	condensation of the acid with methylamine	-33.7
O=C(O)Cc1cc(C2CO2)on1 + methane, C = acetic acid, CC(=O)O + Cc1cc(C2CO2)on1	exchange of groups with methane	0.7
O=C(O)Cc1cc(C2CO2)on1 = Cc1cc(C2CO2)on1 + carbon dioxide, O=C=O	loss of carbon dioxide	-37.3
O=C(O)Cc1cc(C2CO2)on1 + methanol, CO = COC(=O)Cc1cc(C2CO2)on1 + water, O	esterification with methanol	-21.3
O=C(O)Cc1cc(CCl)no1 + methanol, CO = COC(=O)Cc1cc(CCl)no1 + water, O	esterification with methanol	-18.4
O=C(O)Cc1cc(CCl)no1 + water, O = O=C(O)Cc1cc(CO)no1 + hydrogen chloride, Cl	exchange of chlorine for hydroxyl	21.0
O=C(O)Cc1cc(CCl)no1 + methane, C = chloromethane, CCl + Cc1cc(CC(=O)O)on1	exchange of groups with methane	9.0
O=C(O)Cc1cc(CCl)no1 + methylamine, CN = CNC(=O)Cc1cc(CCl)no1 + water, O	condensation of the acid with methylamine	-34.7
O=C(O)Cc1cc(CCl)no1 + nitric acid, O[N+](=O)[O-] = O=C(O)Cc1onc(CCl)c1[N+](=O)[O-] + water, O	nitration of the aromatic ring with nitric acid	-104.1
O=C(O)Cc1cc(CCl)no1 + chlorine, ClCl = O=C(O)Cc1onc(CCl)c1Cl + hydrogen chloride, Cl	chlorination of the aromatic ring	-103.4
O=C(O)Cc1cc(CCl)no1 + chlorine, ClCl = O=C(O)C(Cl)c1cc(CCl)no1 + hydrogen chloride, Cl	chlorination of a saturated carbon	-87.4
O=C(O)Cc1cc(CCl)no1 = Cc1cc(CCl)no1 + carbon dioxide, O=C=O	loss of carbon dioxide	-41.4
O=C(O)Cc1ccno1 + nitric acid, O[N+](=O)[O-] = O=C(O)Cc1cc([N+](=O)[O-])no1 + water, O	nitration of the aromatic ring with nitric acid	-91.7
O=C(O)Cc1ccno1 = Cc1ccno1 + carbon dioxide, O=C=O	loss of carbon dioxide	-45.1
O=C(O)Cc1ccno1 + methanol, CO = COC(=O)Cc1ccno1 + water, O	esterification with methanol	-22.1
O=C(O)Cc1ccno1 + methane, C = CCc1ccno1 + formic acid, O=CO	exchange of groups with methane	25.5
O=C(O)Cc1ccno1 + chlorine, ClCl = O=C(O)C(Cl)c1ccno1 + hydrogen chloride, Cl	chlorination of a saturated carbon	-95.8
O=C(O)Cc1ccno1 + chlorine, ClCl = O=C(O)Cc1cc(Cl)no1 + hydrogen chloride, Cl	chlorination of the aromatic ring	-109.9
O=C(O)Cc1ccno1 + nitric acid, O[N+](=O)[O-] = O=C(O)Cc1oncc1[N+](=O)[O-] + water, O	nitration of the aromatic ring with nitric acid	-109.8
O=C(O)Cc1ccno1 + chlorine, ClCl = O=C(O)Cc1oncc1Cl + hydrogen chloride, Cl	chlorination of the aromatic ring	-106.2
O=C(O)c1cc(-c2ccccc2)no1 + nitric acid, O[N+](=O)[O-] = O=C(O)c1onc(-c2ccccc2)c1[N+](=O)[O-] + water, O	nitration of the aromatic ring with nitric acid	-69.3
O=C(O)c1cc(-c2ccccc2)no1 + nitric acid, O[N+](=O)[O-] = O=C(O)c1cc(-c2ccccc2[N+](=O)[O-])no1 + water, O	nitration of the aromatic ring with nitric acid	-102.5
O=C(O)c1cc(-c2ccccc2)no1 = c1ccc(-c2ccon2)cc1 + carbon dioxide, O=C=O	loss of carbon dioxide	-33.7
O=C(O)c1cc(-c2ccccc2)no1 + chlorine, ClCl = O=C(O)c1cc(-c2ccc(Cl)cc2)no1 + hydrogen chloride, Cl	chlorination of the aromatic ring	-121.8
O=C(O)c1cc(-c2ccccc2)no1 + methylamine, CN = CNC(=O)c1cc(-c2ccccc2)no1 + water, O	condensation of the acid with methylamine	-45.3
O=C(O)c1cc(-c2ccccc2)no1 + chlorine, ClCl = O=C(O)c1cc(-c2cccc(Cl)c2)no1 + hydrogen chloride, Cl	chlorination of the aromatic ring	-120.9
O=C(O)c1cc(-c2ccccc2)no1 + methane, C = Cc1cc(-c2ccccc2)no1 + formic acid, O=CO	exchange of groups with methane	10.2
O=C(O)c1cc(-c2ccccc2)no1 + methanol, CO = COC(=O)c1cc(-c2ccccc2)no1 + water, O	esterification with methanol	-23.0